## Bonds broken and formed, calculated (gas phase, 298.15 K, bond dissociation enthalpies in kcal/mol, ±0.5 kcal/mol)

C=CCSC=CN + bromine, BrBr -> NBr + C=CCSC=CBr
Broken: N-C in C=CCSC=CN 104.3, Br-Br in bromine, BrBr 46.0
Formed: N-Br in NBr 52.1, C-Br in C=CCSC=CBr 81.1
ΔH = 150.3 - 133.2 = 17.1 kcal/mol